Calculated electron affinities of radicals (gas phase, 298.15 K, ±0.4 kcal/mol)

| radical | anion | electron affinity (kcal/mol) |
| --- | --- | --- |
| CSC[CH]C#N | CSC[CH-]C#N | 42.3 |